**Cactus cut from zinc sulfide, Zn11S11, computed**

Root-mean-square spreads of the atoms along three axes (Å): as cut 3.8 × 2.7 × 0.9, relaxed 3.1 × 1.9 × 1.2

Energy released: 23.7 eV, ±2%